**Conformers, computed (gas phase, atoms numbered as in the SMILES, hydrogens last, ±0.4 kJ/mol)**

**O=C(O)[C@H]1CCC[C@H]2CCC[C@H]21**

conformer	shape	relative energy (kJ/mol)
1	O1-C2-O3-H13 -1°; O1-C2-C4-C5 -13°; C2 on C4 equatorial; C9 on C8 equatorial; C11 on C12 axial	0.00
2	O1-C2-O3-H13 -1°; O1-C2-C4-C5 -145°; C2 on C4 equatorial; C9 on C8 equatorial; C11 on C12 axial	3.97
3	O1-C2-O3-H13 -2°; O1-C2-C4-C5 -30°; C2 on C4 axial; C9 on C8 axial; C11 on C12 equatorial	15.25
4	O1-C2-O3-H13 -1°; O1-C2-C4-C5 -18°	15.74
5	O1-C2-O3-H13 0°; O1-C2-C4-C5 -133°	18.41

**O=C(O)[C@H]1CCC[C@@H]2CCC[C@H]21**

conformer	shape	relative energy (kJ/mol)
1	O1-C2-O3-H13 1°; O1-C2-C4-C5 -94°; C2 on C4 axial; C9 on C8 equatorial; C11 on C12 equatorial	0.00
2	O1-C2-O3-H13 -1°; O1-C2-C4-C5 -46°; C2 on C4 axial; C9 on C8 equatorial; C11 on C12 equatorial	0.13
3	O1-C2-O3-H13 0°; O1-C2-C4-C5 131°; C2 on C4 axial; C9 on C8 equatorial; C11 on C12 equatorial	5.42
4	O1-C2-O3-H13 -179°; O1-C2-C4-C5 -32°; C2 on C4 axial; C9 on C8 equatorial; C11 on C12 equatorial	19.37
5	O1-C2-O3-H13 -179°; O1-C2-C4-C5 -101°; C2 on C4 axial; C9 on C8 equatorial; C11 on C12 equatorial	20.03

**O=C(O)[C@H]1CCC[C@H]2CCN[C@]21[N+](=O)[O-]**

conformer	shape	relative energy (kJ/mol)
1	O1-C2-O3-H16 0°; O1-C2-C4-C5 -120°; N11-C12-N13-O14 -8°; C2 on C4 equatorial; C9 on C8 equatorial; N11 on C12 axial; N13 on C12 equatorial; hydrogen bond N11-H···O1 2.27 Å	0.00
2	O1-C2-O3-H16 2°; O1-C2-C4-C5 30°; N11-C12-N13-O14 174°; C2 on C4 equatorial; C9 on C8 equatorial; N11 on C12 axial; N13 on C12 equatorial	5.95
3	O1-C2-O3-H16 -2°; O1-C2-C4-C5 -50°; N11-C12-N13-O14 -166°; C2 on C4 equatorial; C9 on C8 equatorial; N11 on C12 axial; N13 on C12 equatorial	7.02
4	O1-C2-O3-H16 -1°; O1-C2-C4-C5 -127°; N11-C12-N13-O14 -14°	16.45